**Calculated enthalpies of isomers of C7H9NO2S (isolated molecules, 298.15 K, ±0.9 kJ/mol)**

isomer	relative enthalpy (kJ/mol)
COC(=O)[C@H]1C[C@H](C#N)CS1	0
COC(=O)[C@H]1C[C@@H](C#N)CS1	6